Enthalpies of homolysis, calculated (gas phase, 298.15 K, ±2 kJ/mol):

C=CC(O)CC(C=C)c1ccc(C#N)cc1

bond	radicals formed	enthalpy of homolysis (kJ/mol)
C-C	[CH2]C(O)C=C + C=C[CH]c1ccc(C#N)cc1	289
C-C	C=C[CH]O + [CH2]C(C=C)c1ccc(C#N)cc1	307
C-H	C=C[C](O)CC(C=C)c1ccc(C#N)cc1 + hydrogen atom, [H]	333
C-H	C=C[C](CC(O)C=C)c1ccc(C#N)cc1 + hydrogen atom, [H]	335
C-O	C=C[CH]CC(C=C)c1ccc(C#N)cc1 + hydroxyl radical, [OH]	348
C-C	C=CC(O)C[CH]c1ccc(C#N)cc1 + vinyl radical, [CH]=C	367
C-C	C=C[CH]CC(O)C=C + N#Cc1cc[c]cc1	375
C-C	vinyl radical, [CH]=C + C=CC(C[CH]O)c1ccc(C#N)cc1	410
C-H	C=CC(O)[CH]C(C=C)c1ccc(C#N)cc1 + hydrogen atom, [H]	423
O-H	C=CC([O])CC(C=C)c1ccc(C#N)cc1 + hydrogen atom, [H]	449
C-H	C=[C]C(CC(O)C=C)c1ccc(C#N)cc1 + hydrogen atom, [H]	452
C-H	C=[C]C(O)CC(C=C)c1ccc(C#N)cc1 + hydrogen atom, [H]	458
C-H	[CH]=CC(CC(O)C=C)c1ccc(C#N)cc1 + hydrogen atom, [H]	463
C-H	[CH]=CC(O)CC(C=C)c1ccc(C#N)cc1 + hydrogen atom, [H]	467
C-H	C=CC(O)CC(C=C)c1[c]cc(C#N)cc1 + hydrogen atom, [H]	474
C-H	C=CC(O)CC(C=C)c1c[c]c(C#N)cc1 + hydrogen atom, [H]	478
C-C	C=CC(O)CC(C=C)c1cc[c]cc1 + [C]#N	563

C=CC(O)CC(S)C=C

bond	radicals formed	enthalpy of homolysis (kJ/mol)
C-S	C=C[CH]CC(O)C=C + sulfanyl radical, [SH]	256
C-C	C=C[CH]O + [CH2]C(S)C=C	300
C-C	[CH2]C(O)C=C + C=C[CH]S	307
C-H	C=C[C](O)CC(S)C=C + hydrogen atom, [H]	338
C-H	C=C[C](S)CC(O)C=C + hydrogen atom, [H]	343
C-O	C=C[CH]CC(S)C=C + hydroxyl radical, [OH]	344
S-H	C=CC(O)CC([S])C=C + hydrogen atom, [H]	368
C-C	C=CC(O)C[CH]S + vinyl radical, [CH]=C	399
C-C	vinyl radical, [CH]=C + C=CC(S)C[CH]O	408
C-H	C=CC(O)[CH]C(S)C=C + hydrogen atom, [H]	418
O-H	C=CC([O])CC(S)C=C + hydrogen atom, [H]	449
C-H	C=[C]C(S)CC(O)C=C + hydrogen atom, [H]	457
C-H	C=[C]C(O)CC(S)C=C + hydrogen atom, [H]	459
C-H	[CH]=CC(S)CC(O)C=C + hydrogen atom, [H]	465
C-H	[CH]=CC(O)CC(S)C=C + hydrogen atom, [H]	465

C=CC(S)CC(C=C)C(F)F

bond	radicals formed	enthalpy of homolysis (kJ/mol)
C-S	C=C[CH]CC(C=C)C(F)F + sulfanyl radical, [SH]	258
C-C	C=C[CH]S + [CH2]C(C=C)C(F)F	306
C-C	[CH2]C(S)C=C + C=C[CH]C(F)F	322
C-C	C=C[CH]CC(S)C=C + F[CH]F	339
C-H	C=C[C](S)CC(C=C)C(F)F + hydrogen atom, [H]	341
C-H	C=C[C](CC(S)C=C)C(F)F + hydrogen atom, [H]	362
S-H	C=CC([S])CC(C=C)C(F)F + hydrogen atom, [H]	368
C-C	vinyl radical, [CH]=C + C=CC(C[CH]S)C(F)F	397
C-H	C=CC(S)[CH]C(C=C)C(F)F + hydrogen atom, [H]	417
C-C	C=CC(S)C[CH]C(F)F + vinyl radical, [CH]=C	424
C-H	C=CC(S)CC(C=C)[C](F)F + hydrogen atom, [H]	426
C-H	C=[C]C(S)CC(C=C)C(F)F + hydrogen atom, [H]	457
C-H	C=[C]C(CC(S)C=C)C(F)F + hydrogen atom, [H]	457
C-H	[CH]=CC(CC(S)C=C)C(F)F + hydrogen atom, [H]	466
C-H	[CH]=CC(S)CC(C=C)C(F)F + hydrogen atom, [H]	467
C-F	C=CC(S)CC([CH]F)C=C + fluorine atom, [F]	509

C=CC(S)CC(C=C)CCO

bond	radicals formed	enthalpy of homolysis (kJ/mol)
C-S	C=C[CH]CC(C=C)CCO + sulfanyl radical, [SH]	257
C-C	C=C[CH]S + [CH2]C(C=C)CCO	305
C-C	[CH2]C(S)C=C + C=C[CH]CCO	316
C-C	C=C[CH]CC(S)C=C + [CH2]CO	318
C-H	C=C[C](S)CC(C=C)CCO + hydrogen atom, [H]	342
C-H	C=C[C](CCO)CC(S)C=C + hydrogen atom, [H]	356
C-C	[CH2]C(C=C)CC(S)C=C + [CH2]O	366
S-H	C=CC([S])CC(C=C)CCO + hydrogen atom, [H]	366
C-O	[CH2]CC(C=C)CC(S)C=C + hydroxyl radical, [OH]	395
C-H	C=CC(S)CC(C=C)C[CH]O + hydrogen atom, [H]	396
C-C	vinyl radical, [CH]=C + C=CC(C[CH]S)CCO	397
C-C	C=CC(S)C[CH]CCO + vinyl radical, [CH]=C	407
C-H	C=CC(S)[CH]C(C=C)CCO + hydrogen atom, [H]	415
C-H	C=CC(S)CC([CH]CO)C=C + hydrogen atom, [H]	418
O-H	C=CC(S)CC(C=C)CC[O] + hydrogen atom, [H]	443
C-H	C=[C]C(CCO)CC(S)C=C + hydrogen atom, [H]	452
C-H	C=[C]C(S)CC(C=C)CCO + hydrogen atom, [H]	459
C-H	[CH]=CC(S)CC(C=C)CCO + hydrogen atom, [H]	466
C-H	[CH]=CC(CCO)CC(S)C=C + hydrogen atom, [H]	467

C=CC(S)CC(C=C)c1ccc(C#N)cc1

bond	radicals formed	enthalpy of homolysis (kJ/mol)
C-S	C=C[CH]CC(C=C)c1ccc(C#N)cc1 + sulfanyl radical, [SH]	258
C-C	[CH2]C(S)C=C + C=C[CH]c1ccc(C#N)cc1	282
C-C	C=C[CH]S + [CH2]C(C=C)c1ccc(C#N)cc1	307
C-H	C=C[C](CC(S)C=C)c1ccc(C#N)cc1 + hydrogen atom, [H]	331
C-H	C=C[C](S)CC(C=C)c1ccc(C#N)cc1 + hydrogen atom, [H]	342
C-C	C=CC(S)C[CH]c1ccc(C#N)cc1 + vinyl radical, [CH]=C	367
S-H	C=CC([S])CC(C=C)c1ccc(C#N)cc1 + hydrogen atom, [H]	367
C-C	C=C[CH]CC(S)C=C + N#Cc1cc[c]cc1	374
C-C	vinyl radical, [CH]=C + C=CC(C[CH]S)c1ccc(C#N)cc1	399
C-H	C=CC(S)[CH]C(C=C)c1ccc(C#N)cc1 + hydrogen atom, [H]	415
C-H	C=[C]C(S)CC(C=C)c1ccc(C#N)cc1 + hydrogen atom, [H]	452
C-H	C=[C]C(CC(S)C=C)c1ccc(C#N)cc1 + hydrogen atom, [H]	453
C-H	[CH]=CC(CC(S)C=C)c1ccc(C#N)cc1 + hydrogen atom, [H]	463
C-H	[CH]=CC(S)CC(C=C)c1ccc(C#N)cc1 + hydrogen atom, [H]	468
C-H	C=CC(S)CC(C=C)c1[c]cc(C#N)cc1 + hydrogen atom, [H]	474
C-H	C=CC(S)CC(C=C)c1c[c]c(C#N)cc1 + hydrogen atom, [H]	478
C-C	C=CC(S)CC(C=C)c1cc[c]cc1 + [C]#N	561

C=CC(S)CC(C=C)c1cccs1

bond	radicals formed	enthalpy of homolysis (kJ/mol)
C-S	C=C[CH]CC(C=C)c1cccs1 + sulfanyl radical, [SH]	259
C-C	[CH2]C(S)C=C + C=C[CH]c1cccs1	282
C-C	C=C[CH]S + [CH2]C(C=C)c1cccs1	307
C-H	C=C[C](CC(S)C=C)c1cccs1 + hydrogen atom, [H]	320
C-H	C=C[C](S)CC(C=C)c1cccs1 + hydrogen atom, [H]	343
C-C	C=CC(S)C[CH]c1cccs1 + vinyl radical, [CH]=C	356
S-H	C=CC([S])CC(C=C)c1cccs1 + hydrogen atom, [H]	367
C-C	C=C[CH]CC(S)C=C + [c]1cccs1	392
C-C	vinyl radical, [CH]=C + C=CC(C[CH]S)c1cccs1	399
C-H	C=CC(S)[CH]C(C=C)c1cccs1 + hydrogen atom, [H]	417
C-H	C=[C]C(S)CC(C=C)c1cccs1 + hydrogen atom, [H]	452
C-H	C=[C]C(CC(S)C=C)c1cccs1 + hydrogen atom, [H]	454
C-H	[CH]=CC(CC(S)C=C)c1cccs1 + hydrogen atom, [H]	466
C-H	[CH]=CC(S)CC(C=C)c1cccs1 + hydrogen atom, [H]	467
C-H	C=CC(S)CC(C=C)c1c[c]cs1 + hydrogen atom, [H]	483
C-H	C=CC(S)CC(C=C)c1[c]ccs1 + hydrogen atom, [H]	485
C-H	C=CC(S)CC(C=C)c1cc[c]s1 + hydrogen atom, [H]	492

C=CC([SiH3])CC(C#CC)C=C

bond	radicals formed	enthalpy of homolysis (kJ/mol)
C-C	[CH2]C([SiH3])C=C + C=C[CH]C#CC	277
C-Si	C=C[CH]CC(C#CC)C=C + [SiH3]	298
C-C	C=C[CH][SiH3] + [CH2]C(C#CC)C=C	314
C-H	C=C[C](C#CC)CC([SiH3])C=C + hydrogen atom, [H]	323
C-H	C=C[C]([SiH3])CC(C#CC)C=C + hydrogen atom, [H]	351
C-C	C=CC([SiH3])C[CH]C#CC + vinyl radical, [CH]=C	374
C-H	[CH2]C#CC(C=C)CC([SiH3])C=C + hydrogen atom, [H]	380
Si-H	C=CC([SiH2])CC(C#CC)C=C + hydrogen atom, [H]	388
C-C	vinyl radical, [CH]=C + C=CC(C#CC)C[CH][SiH3]	408
C-H	C=CC([SiH3])[CH]C(C#CC)C=C + hydrogen atom, [H]	415
C-H	C=[C]C([SiH3])CC(C#CC)C=C + hydrogen atom, [H]	449
C-H	C=[C]C(C#CC)CC([SiH3])C=C + hydrogen atom, [H]	455
C-C	C=C[CH]CC([SiH3])C=C + [C]#CC	461
C-H	[CH]=CC([SiH3])CC(C#CC)C=C + hydrogen atom, [H]	466
C-H	[CH]=CC(C#CC)CC([SiH3])C=C + hydrogen atom, [H]	468
C-C	[C]#CC(C=C)CC([SiH3])C=C + methyl radical, [CH3]	525

C=CC([SiH3])CC(C=C)Cc1ccccc1

bond	radicals formed	enthalpy of homolysis (kJ/mol)
C-C	C=C[CH]CC([SiH3])C=C + benzyl radical, [CH2]c1ccccc1	265
C-Si	C=C[CH]CC(C=C)Cc1ccccc1 + [SiH3]	291
C-C	[CH2]C([SiH3])C=C + C=C[CH]Cc1ccccc1	307
C-C	C=C[CH][SiH3] + [CH2]C(C=C)Cc1ccccc1	307
C-H	C=C[C](Cc1ccccc1)CC([SiH3])C=C + hydrogen atom, [H]	347
C-H	C=C[C]([SiH3])CC(C=C)Cc1ccccc1 + hydrogen atom, [H]	347
C-H	C=CC([SiH3])CC([CH]c1ccccc1)C=C + hydrogen atom, [H]	368
Si-H	C=CC([SiH2])CC(C=C)Cc1ccccc1 + hydrogen atom, [H]	388
C-H	C=CC([SiH3])[CH]C(C=C)Cc1ccccc1 + hydrogen atom, [H]	408
C-C	vinyl radical, [CH]=C + C=CC(C[CH][SiH3])Cc1ccccc1	408
C-C	C=CC([SiH3])C[CH]Cc1ccccc1 + vinyl radical, [CH]=C	414
C-C	[CH2]C(C=C)CC([SiH3])C=C + phenyl radical, [c]1ccccc1	430
C-H	C=[C]C(Cc1ccccc1)CC([SiH3])C=C + hydrogen atom, [H]	449
C-H	C=[C]C([SiH3])CC(C=C)Cc1ccccc1 + hydrogen atom, [H]	449
C-H	[CH]=CC([SiH3])CC(C=C)Cc1ccccc1 + hydrogen atom, [H]	462
C-H	[CH]=CC(Cc1ccccc1)CC([SiH3])C=C + hydrogen atom, [H]	466
C-H	C=CC([SiH3])CC(C=C)Cc1[c]cccc1 + hydrogen atom, [H]	467
C-H	C=CC([SiH3])CC(C=C)Cc1cc[c]cc1 + hydrogen atom, [H]	469
C-H	C=CC([SiH3])CC(C=C)Cc1c[c]ccc1 + hydrogen atom, [H]	470